Molecules in contact (calculated, isolated molecules, best geometry found, against the relaxed molecules far apart, ±0.004 eV):

pair: energy gained on contact (eV)
ClC(Cl)C1CC1 with acetone (CC(C)=O): 0.239
N#CC/C=C/Cl with hydrogen cyanide (C#N): 0.230
CCCBr with hydrogen cyanide (C#N): 0.154
N#CC[P@@H]CN with formamide (NC=O): 0.405